# Conformers (calculated, gas phase, atoms numbered as in the SMILES, hydrogens last, machine-learned potential, ±0.1 kcal/mol)

## C#C[C@@]12CNCNC[C@@]1(NC(=O)[C@H]1CCN1)NCN[C@@H]2Br

| conformer | shape | energy above the lowest (kcal/mol) |
| --- | --- | --- |
| 1 | C8-C9-N10-C11 47°; C9-N10-C11-O12 -7°; N10-C11-C13-C14 -88°; C2 on C3 axial; C4 on C3 equatorial; C8 on C9 equatorial; N10 on C9 axial; Br21 on C20 axial; hydrogen bond N10-H···N16 2.15 Å | 0.00 |
| 2 | C8-C9-N10-C11 63°; C9-N10-C11-O12 -5°; N10-C11-C13-C14 86°; C2 on C3 axial; C4 on C3 equatorial; C8 on C9 equatorial; N10 on C9 axial; Br21 on C20 axial | 2.82 |
| 3 | C8-C9-N10-C11 45°; C9-N10-C11-O12 -3°; N10-C11-C13-C14 7°; C2 on C3 axial; C4 on C3 equatorial; C8 on C9 equatorial; N10 on C9 axial; Br21 on C20 axial | 3.77 |
| 4 | C8-C9-N10-C11 61°; C9-N10-C11-O12 -6°; N10-C11-C13-C14 -106°; C2 on C3 axial; C4 on C3 equatorial; C8 on C9 equatorial; N10 on C9 axial; Br21 on C20 axial | 6.84 |
| 5 | C8-C9-N10-C11 75°; C9-N10-C11-O12 1°; N10-C11-C13-C14 -83°; hydrogen bond N10-H···N16 2.15 Å; hydrogen bond N17-H···O12 2.00 Å | 9.04 |

## C#C[C@@]12CNCNC[C@]1(NC(=O)[C@@H]1CCN1)NCN[C@H]2Br

| conformer | shape | energy above the lowest (kcal/mol) |
| --- | --- | --- |
| 1 | C8-C9-N10-C11 -63°; C9-N10-C11-O12 -11°; N10-C11-C13-C14 -78°; hydrogen bond N17-H···O12 2.30 Å | 0.00 |
| 2 | C8-C9-N10-C11 -145°; C9-N10-C11-O12 -9°; N10-C11-C13-C14 -80°; C2 on C3 axial; C4 on C3 equatorial; C8 on C9 axial; N10 on C9 equatorial; Br21 on C20 equatorial; hydrogen bond N10-H···N7 2.00 Å; hydrogen bond N17-H···O12 1.95 Å | 0.89 |
| 3 | C8-C9-N10-C11 -153°; C9-N10-C11-O12 5°; N10-C11-C13-C14 169°; C2 on C3 axial; C4 on C3 equatorial; C8 on C9 axial; N10 on C9 equatorial; Br21 on C20 equatorial; hydrogen bond N10-H···N7 2.01 Å; hydrogen bond N17-H···O12 1.97 Å | 3.07 |
| 4 | C8-C9-N10-C11 -49°; C9-N10-C11-O12 4°; N10-C11-C13-C14 94°; hydrogen bond N10-H···N16 2.15 Å | 5.28 |
| 5 | C8-C9-N10-C11 -61°; C9-N10-C11-O12 3°; N10-C11-C13-C14 -87°; C2 on C3 axial; C4 on C3 equatorial; C8 on C9 axial; N10 on C9 equatorial; Br21 on C20 equatorial; hydrogen bond N17-H···O12 2.30 Å | 5.38 |

## C#C[C@@]12CS[C@@H](C)S[C@@H]1[C@H](C#N)OCCCN2

| conformer | shape | energy above the lowest (kcal/mol) |
| --- | --- | --- |
| 1 | C2 on C3 axial; N17 on C3 equatorial; C7 on C6 equatorial; C10 on C9 axial | 0.00 |
| 2 | C2 on C3 axial; N17 on C3 equatorial; C7 on C6 equatorial; C10 on C9 axial | 2.31 |
| 3 | differs in other angles | 3.35 |
| 4 | differs in other angles | 3.77 |
| 5 | differs in other angles | 4.24 |

## C#C[C@@]12N[C@@H](C(N)=O)C[C@@]1(CN)[C@H](OC(F)(F)F)NCS2

| conformer | shape | energy above the lowest (kcal/mol) |
| --- | --- | --- |
| 1 | N4-C5-C6-N7 169°; C5-C6-N7-H25 -4°; C9-C10-C11-N12 -38°; C10-C11-N12-H31 -71°; C10-C13-O14-C15 136°; C2 on C3 axial; N4 on C3 equatorial; C9 on C10 equatorial; C11 on C10 axial; O14 on C13 equatorial; hydrogen bond N4-H···O8 2.17 Å | 0.00 |
| 2 | N4-C5-C6-N7 172°; C5-C6-N7-H25 -12°; C9-C10-C11-N12 177°; C10-C11-N12-H31 -165°; C10-C13-O14-C15 134°; C2 on C3 axial; N4 on C3 equatorial; C9 on C10 equatorial; C11 on C10 axial; O14 on C13 equatorial; hydrogen bond N4-H···O8 2.18 Å; hydrogen bond N19-H···N12 2.06 Å | 0.19 |
| 3 | N4-C5-C6-N7 -26°; C5-C6-N7-H25 19°; C9-C10-C11-N12 -46°; C10-C11-N12-H31 -163°; C10-C13-O14-C15 139°; C2 on C3 axial; N4 on C3 equatorial; C9 on C10 equatorial; C11 on C10 axial; O14 on C13 equatorial; hydrogen bond N4-H···N12 2.15 Å | 1.68 |
| 4 | N4-C5-C6-N7 168°; C5-C6-N7-H25 178°; C9-C10-C11-N12 -40°; C10-C11-N12-H31 67°; C10-C13-O14-C15 135°; C2 on C3 axial; N4 on C3 equatorial; C9 on C10 equatorial; C11 on C10 axial; O14 on C13 equatorial; hydrogen bond N4-H···O8 2.18 Å | 2.32 |